Geometry (calculated, gas phase, Å, at the energy minimum)

46
C14H24BrFN4O2
H -4.19 -0.79 2.01
H 3.68 -1.88 0.08
H 0.79 -4.59 -0.18
H 0.52 -3.05 -1.95
H 1.59 1.92 1.37
C -2.96 0.93 2.64
C -3.37 -0.17 1.66
H -2.52 -0.81 1.44
O 0.20 1.09 -2.31
H 2.93 -2.31 1.63
H 0.42 -3.25 0.94
H -1.25 1.68 1.84
N 1.76 1.84 -0.76
F 1.98 -0.87 -1.75
H -0.78 -1.31 -0.01
C 1.08 -0.55 -0.73
H 2.11 1.46 -3.06
H 1.40 2.78 -0.91
O 2.23 -3.22 -0.08
H 1.23 0.11 -3.82
H 3.68 0.25 -0.07
N -2.24 1.92 1.84
H -4.75 1.08 0.56
C -0.15 -1.45 -0.88
H -0.70 -1.09 -1.75
C 1.93 -0.76 0.56
C 1.13 1.11 -3.39
H -2.33 0.57 3.45
N -0.43 1.24 -0.08
H 3.11 2.50 0.67
C -3.75 0.66 0.43
C 2.73 -2.08 0.58
C 2.33 1.74 0.58
C -1.59 1.51 -0.50
C 2.94 0.37 0.72
H -3.85 1.38 3.08
H -1.84 1.51 -1.56
Br 0.77 -0.74 2.16
H -3.73 0.10 -0.50
N 0.09 -2.87 -1.06
H -3.17 2.74 0.12
H 0.72 1.79 -4.13
C 0.84 -3.51 -0.03
H 3.45 0.26 1.68
C -2.70 1.81 0.46
C 0.66 0.94 -0.99
SMILES: CO[C@]1(/N=C/[C@H]2CCCN2)NCC[C@]2(Br)COCNC[C@]21F

46
C14H24BrFN4O2
H -3.74 -1.06 0.20
C 1.18 1.99 -1.92
H 0.29 3.69 1.76
N -2.23 -1.72 -2.06
H 4.42 -1.63 1.74
H 1.65 -1.23 -0.55
H 4.24 -1.92 -0.01
Br 1.99 -0.43 3.77
H -5.45 -2.09 -1.98
N -0.56 0.09 -0.81
C -2.76 -0.45 -1.62
C 0.89 -0.11 1.11
H 3.97 0.81 2.36
H -4.47 -3.00 -0.83
C 1.39 -1.44 0.48
H 3.31 1.77 1.02
H 2.06 2.48 3.09
H -0.99 1.81 1.16
O 3.71 -0.10 0.53
H -3.08 0.18 -2.47
C 1.86 0.61 2.07
H -3.16 -3.48 -2.76
C 3.78 -1.47 0.87
C -4.01 -0.87 -0.84
C -4.45 -2.18 -1.54
F -0.27 -0.39 1.86
C 0.36 0.87 0.00
N -0.21 2.07 0.56
N 2.50 -2.09 1.13
C 0.77 2.79 1.37
C 3.28 0.80 1.51
H 0.47 1.76 3.22
H -1.45 -1.63 -2.69
H 0.73 2.94 -1.64
H 2.14 2.16 -2.41
H 0.52 -2.10 0.47
H -4.78 -0.10 -0.86
H -3.71 -2.00 -3.57
H 2.34 -2.20 2.12
C 1.29 1.95 2.53
H -2.22 1.22 -0.30
O 1.48 1.20 -0.77
H 1.58 3.12 0.72
C -3.38 -2.42 -2.61
H 0.52 1.45 -2.59
C -1.79 0.37 -0.82
SMILES: CO[C@]1(/N=C/[C@@H]2CCCN2)NCC[C@]2(Br)COCNC[C@@]21F

16
C5H7FO2S
C -1.64 -2.85 0.31
H 2.55 1.82 -0.13
H -2.27 -2.72 -0.56
O -0.77 1.84 -1.25
O 0.14 2.87 0.82
C 0.16 0.30 0.61
H 1.89 1.13 -1.65
H 0.78 0.22 1.49
F -1.80 -4.05 0.88
C -0.80 -1.95 0.81
C -0.65 -0.66 0.17
H -0.22 -2.18 1.69
C 1.80 1.92 -0.92
S 0.19 1.86 -0.19
H -1.25 -0.45 -0.71
H 1.88 2.90 -1.39
SMILES: CS(=O)(=O)/C=C/C=C/F

16
C5H7FO2S
H 0.97 -1.10 1.05
F 2.28 -0.68 3.24
C -2.17 -0.63 -1.06
H 1.09 1.99 0.66
S -0.47 -0.59 -1.53
H 2.18 1.25 2.65
H -2.67 0.27 -1.43
O 0.17 -1.72 -0.94
C 1.20 -0.07 1.27
H -0.12 1.77 -1.37
C 0.80 0.98 0.36
H -2.24 -0.71 0.02
C 0.11 0.89 -0.78
C 1.88 0.25 2.37
H -2.59 -1.51 -1.54
O -0.41 -0.38 -2.95
SMILES: CS(=O)(=O)/C=C\C=C\F

28
C8H14N2O2S2
C -1.50 1.28 -0.43
N -2.09 2.82 1.35
H 2.18 0.10 -0.52
C -0.98 3.55 0.82
C -2.64 2.02 0.27
H -3.13 2.69 -0.45
O -1.37 -0.17 1.49
O -0.28 -0.73 -0.41
H 1.90 -1.83 1.65
H -0.26 -2.18 1.06
C -1.06 0.06 0.35
H -1.73 1.01 -1.46
H 1.93 -3.22 -2.49
H -1.33 4.43 0.28
H -0.23 -3.12 -1.24
H -1.76 2.17 2.07
H 3.40 -0.32 0.68
H -3.38 1.32 0.66
S -0.11 2.47 -0.43
H 1.08 -3.73 -0.23
C 0.41 -1.78 0.29
H 1.36 -1.56 -2.37
C 1.72 -2.41 -1.80
H -0.28 3.84 1.59
C 2.58 -0.71 0.08
C 0.71 -2.85 -0.75
S 3.30 -1.97 -1.03
N 1.54 -1.19 0.96
SMILES: O=C(O[C@H]1CCSCN1)[C@H]1CNCS1